Computed positions (Å), a relaxed molecule. Atoms in the order of the SMILES, hydrogens last

# C(=C/Cc1ccccc1)/C=C/C1CCC1

atom x y z
C1 -0.286 0.998 -1.538
C2 -0.232 -0.067 -2.354
C3 -0.613 -1.476 -2.008
C4 0.595 -2.377 -1.877
C5 0.710 -3.541 -2.630
C6 1.816 -4.376 -2.490
C7 2.822 -4.051 -1.589
C8 2.718 -2.887 -0.833
C9 1.616 -2.054 -0.981
C10 -0.733 1.002 -0.156
C11 -0.740 2.105 0.609
C12 -1.179 2.155 2.024
C13 -0.232 2.787 3.079
C14 -1.474 3.382 3.775
C15 -2.232 3.216 2.443
H16 0.041 1.955 -1.929
H17 0.153 0.080 -3.356
H18 -1.183 -1.502 -1.079
H19 -1.263 -1.876 -2.787
H20 -0.073 -3.800 -3.331
H21 1.889 -5.275 -3.085
H22 3.680 -4.698 -1.478
H23 3.498 -2.626 -0.132
H24 1.546 -1.142 -0.402
H25 -1.068 0.069 0.284
H26 -0.400 3.044 0.177
H27 -1.497 1.165 2.359
H28 0.373 3.570 2.620
H29 0.415 2.118 3.642
H30 -1.393 4.381 4.197
H31 -1.862 2.706 4.536
H32 -2.136 4.106 1.821
H33 -3.275 2.908 2.468